**Computed enthalpies of isomers (gas phase, 298.15 K)**

C6H8O2 (±1.5 kJ/mol):

isomer: relative enthalpy (kJ/mol)
C=C/C=C/C(=O)OC: 0
C#CC/C=C/COO: 418

C10H12N6O2 (±3 kJ/mol):

C=C[C@H](NC(=O)c1nnon1)[C@@H](C)c1ccn[nH]1: 179
C[C@H](NO)[C@@](C)(C#N)Nc1cc2oncc2nn1: 263
CCc1cc(NC(=O)c2nnno2)nnc1CC: 96
CCOc1nnccc1Oc1ccnnc1NN: 197
O=C(Nc1cnnnc1)Nc1cc[nH]c1CCO: 0

C7H8O2 (±0.8 kJ/mol):

C#C/C=C(\C)C(=O)OC: 0
C#C/C=C(/C)C(=O)OC: 15

C5H9NO2S (±1.7 kJ/mol):

CC/C=N/OC(=O)CS: 116
NCCC(=O)SCC=O: 0
CCCC(=O)O/N=C\S: 101

C10H16N2O2 (±1 kJ/mol):

CC(=O)[C@H]1CN[C@H]2C[C@H]2C[C@H]1C(N)=O: 2
CC(=O)[C@H]1CN[C@H]2C[C@H]2C[C@@H]1C(N)=O: 0
CC(=O)[C@H]1CN[C@H]2C[C@@H]2C[C@H]1C(N)=O: 53
CC(=O)[C@H]1CN[C@@H]2C[C@H]2C[C@@H]1C(N)=O: 47

C7H11ClO2 (±0.8 kJ/mol):

O=CC[C@H](CCl)C[C@@H]1CO1: 0
O=CC[C@H](CCl)C[C@H]1CO1: 2

C17H30N2O2S (±4 kJ/mol):

COC1(OC[C@]23CCC[C@H]4NCCC[C@]42NCSCC3)CC1: 237
C[C@H]1C[C@H]2[C@@H](CCOC(=O)[C@@H]3CCCSC3)CCN[C@H]2CN1: 0
O=S(=O)(N[C@H]1CC[C@H]2CCCCNC[C@@H]21)[C@@H]1C[C@@H]2CC[C@@H]2C1: 142
C=C[C@]12NCNCC[C@H]1CCC[C@H]1CCC[C@@H](S(C)(=O)=O)[C@@H]12: 163

C7H10O (±0.8 kJ/mol):

C1=C[C@H]([C@H]2CO2)CC1: 1
C1=C[C@H]([C@@H]2CO2)CC1: 0